Computed bond strengths (isolated molecules, 298.15 K, machine-learned potential, ±0.6 kcal/mol):

**COC(=O)C=NOC(=O)Cc1ccc(OC)cc1**

{"bond": "C-O", "radicals_formed": "methyl radical ([CH3]) + COc1ccc(CC(=O)ON=CC([O])=O)cc1", "bond_dissociation_enthalpy_kcal_per_mol": 89.5}
{"bond": "C-O", "radicals_formed": "methoxy radical (C[O]) + COc1ccc(CC(=O)ON=C[C]=O)cc1", "bond_dissociation_enthalpy_kcal_per_mol": 100.7}
{"bond": "C-C", "radicals_formed": "CO[C]=O + [CH]=NOC(=O)Cc1ccc(OC)cc1", "bond_dissociation_enthalpy_kcal_per_mol": 95.6}
{"bond": "N-O", "radicals_formed": "COC(=O)C=[N] + COc1ccc(CC([O])=O)cc1", "bond_dissociation_enthalpy_kcal_per_mol": 50.9}
{"bond": "C-O", "radicals_formed": "COC(=O)C=N[O] + COc1ccc(C[C]=O)cc1", "bond_dissociation_enthalpy_kcal_per_mol": 69.7}
{"bond": "C-C", "radicals_formed": "COC(=O)C=NO[C]=O + [CH2]c1ccc(OC)cc1", "bond_dissociation_enthalpy_kcal_per_mol": 79.7}
{"bond": "C-C", "radicals_formed": "[CH2]C(=O)ON=CC(=O)OC + COc1cc[c]cc1", "bond_dissociation_enthalpy_kcal_per_mol": 100.1}
{"bond": "C-O", "radicals_formed": "COC(=O)C=NOC(=O)Cc1cc[c]cc1 + methoxy radical (C[O])", "bond_dissociation_enthalpy_kcal_per_mol": 101.9}
{"bond": "C-O", "radicals_formed": "COC(=O)C=NOC(=O)Cc1ccc([O])cc1 + methyl radical ([CH3])", "bond_dissociation_enthalpy_kcal_per_mol": 64.5}
{"bond": "C-H", "radicals_formed": "[CH2]OC(=O)C=NOC(=O)Cc1ccc(OC)cc1 + hydrogen atom ([H])", "bond_dissociation_enthalpy_kcal_per_mol": 99.5}
{"bond": "C-H", "radicals_formed": "COC(=O)[C]=NOC(=O)Cc1ccc(OC)cc1 + hydrogen atom ([H])", "bond_dissociation_enthalpy_kcal_per_mol": 106.0}
{"bond": "C-H", "radicals_formed": "COC(=O)C=NOC(=O)[CH]c1ccc(OC)cc1 + hydrogen atom ([H])", "bond_dissociation_enthalpy_kcal_per_mol": 82.9}
{"bond": "C-H", "radicals_formed": "COC(=O)C=NOC(=O)Cc1[c]cc(OC)cc1 + hydrogen atom ([H])", "bond_dissociation_enthalpy_kcal_per_mol": 113.8}
{"bond": "C-H", "radicals_formed": "COC(=O)C=NOC(=O)Cc1c[c]c(OC)cc1 + hydrogen atom ([H])", "bond_dissociation_enthalpy_kcal_per_mol": 112.5}
{"bond": "C-H", "radicals_formed": "[CH2]Oc1ccc(CC(=O)ON=CC(=O)OC)cc1 + hydrogen atom ([H])", "bond_dissociation_enthalpy_kcal_per_mol": 97.6}

**COC(=O)C=NOC(C)=O**

{"bond": "C-O", "radicals_formed": "methyl radical ([CH3]) + CC(=O)ON=CC([O])=O", "bond_dissociation_enthalpy_kcal_per_mol": 89.8}
{"bond": "C-O", "radicals_formed": "methoxy radical (C[O]) + CC(=O)ON=C[C]=O", "bond_dissociation_enthalpy_kcal_per_mol": 100.5}
{"bond": "C-C", "radicals_formed": "CO[C]=O + [CH]=NOC(C)=O", "bond_dissociation_enthalpy_kcal_per_mol": 95.1}
{"bond": "N-O", "radicals_formed": "COC(=O)C=[N] + CC([O])=O", "bond_dissociation_enthalpy_kcal_per_mol": 50.5}
{"bond": "C-O", "radicals_formed": "COC(=O)C=N[O] + acetyl radical (C[C]=O)", "bond_dissociation_enthalpy_kcal_per_mol": 69.4}
{"bond": "C-C", "radicals_formed": "COC(=O)C=NO[C]=O + methyl radical ([CH3])", "bond_dissociation_enthalpy_kcal_per_mol": 93.3}
{"bond": "C-H", "radicals_formed": "[CH2]OC(=O)C=NOC(C)=O + hydrogen atom ([H])", "bond_dissociation_enthalpy_kcal_per_mol": 99.7}
{"bond": "C-H", "radicals_formed": "COC(=O)[C]=NOC(C)=O + hydrogen atom ([H])", "bond_dissociation_enthalpy_kcal_per_mol": 105.5}
{"bond": "C-H", "radicals_formed": "[CH2]C(=O)ON=CC(=O)OC + hydrogen atom ([H])", "bond_dissociation_enthalpy_kcal_per_mol": 98.9}